Relaxed molecules: calculated positions (pm); atoms in the order of the SMILES, hydrogens last

**CCCC(=O)C[C@@H](O)Cl**

atom x y z
C1 8.8 167.3 228.1
C2 -103.8 79.7 175.0
C3 -97.0 62.0 24.2
C4 15.3 -26.6 -22.5
O5 81.3 -94.3 54.1
C6 43.0 -29.7 -171.5
C7 70.9 -170.5 -221.5
O8 177.4 -231.0 -160.9
Cl9 -83.4 -267.0 -198.4
H10 4.0 267.3 184.6
H11 106.0 124.3 204.1
H12 2.9 177.6 336.2
H13 -200.1 123.8 200.6
H14 -99.7 -18.5 222.0
H15 -188.1 15.9 -15.3
H16 -88.1 158.1 -27.3
H17 132.3 30.8 -189.6
H18 -39.7 13.8 -227.1
H19 86.8 -172.6 -328.8
H20 171.0 -210.7 -66.2

**C=C(/C=C\c1cccs1)B(O)O**

atom x y z
C1 234.7 -186.3 -0.7
C2 124.0 -122.5 41.1
C3 -5.3 -192.7 41.1
C4 -125.2 -139.0 10.8
C5 -147.7 -4.1 -39.3
C6 -65.9 75.7 -115.8
C7 -123.6 201.9 -145.2
C8 -248.5 216.3 -91.6
S9 -296.3 76.5 -5.6
B10 138.9 20.6 104.7
O11 246.6 96.3 69.7
O12 54.3 69.2 200.0
H13 231.4 -287.9 -38.0
H14 330.8 -136.8 1.0
H15 -3.8 -297.9 67.4
H16 -213.0 -201.8 20.6
H17 30.6 43.5 -151.7
H18 -75.2 278.1 -204.2
H19 -314.6 300.9 -98.6
H20 249.0 178.3 119.3
H21 -21.0 11.7 215.1

**C=CC(CS)(OC)OC**

atom x y z
C1 -187.0 -62.2 145.7
C2 -89.1 -102.7 65.2
C3 16.9 -13.1 6.9
C4 153.4 -37.4 71.9
S5 211.2 -208.7 73.1
O6 -24.6 119.8 29.3
C7 62.6 219.8 -21.0
O8 35.9 -38.7 -130.0
C9 -81.2 -24.6 -209.0
H10 -197.3 41.7 173.0
H11 -258.7 -132.8 185.1
H12 -79.0 -206.9 37.8
H13 228.8 16.9 15.0
H14 151.4 1.5 173.5
H15 136.9 -249.7 176.4
H16 150.9 231.7 42.0
H17 6.1 312.5 -19.9
H18 93.9 197.3 -122.9
H19 -123.3 75.6 -199.6
H20 -157.2 -97.5 -180.6
H21 -50.7 -42.1 -311.7

**O=C(/C=C(\O)c1ccc(C(F)(F)F)cc1)CS**

atom x y z
O1 -22.9 -278.1 -280.5
C2 -83.4 -274.8 -172.6
C3 -65.4 -169.1 -76.4
C4 21.9 -67.1 -101.4
O5 92.7 -61.4 -213.3
C6 48.0 43.7 -7.7
C7 164.1 119.8 -22.8
C8 192.4 222.7 65.7
C9 104.2 250.7 169.4
C10 132.9 364.9 262.4
F11 86.6 481.0 213.6
F12 264.0 380.9 282.8
F13 75.6 347.4 381.9
C14 -12.7 177.0 184.3
C15 -40.6 73.8 95.9
C16 -182.2 -384.2 -141.3
S17 -351.2 -325.8 -172.7
H18 -120.1 -172.4 16.3
H19 67.2 -141.6 -266.1
H20 232.0 97.1 -103.6
H21 283.0 280.7 54.6
H22 -81.2 199.9 264.5
H23 -132.3 18.1 107.1
H24 -160.1 -471.7 -201.6
H25 -179.9 -410.3 -35.7
H26 -332.7 -301.1 -302.9

**CC(=O)/C=C/[C@@H]1C[C@H]1B(O)O**

atom x y z
C1 -334.9 -102.7 105.7
C2 -240.3 -207.8 52.7
O3 -278.5 -321.7 32.7
C4 -100.1 -171.3 24.9
C5 -48.8 -49.1 44.5
C6 90.3 -11.8 17.5
C7 154.1 93.9 101.8
C8 116.4 127.7 -40.4
B9 228.4 140.5 -147.2
O10 341.3 66.1 -130.9
O11 220.3 221.4 -257.1
H12 -432.7 -147.5 119.1
H13 -299.2 -63.5 201.0
H14 -342.2 -19.1 36.2
H15 -38.8 -252.1 -13.3
H16 -112.4 30.0 83.2
H17 154.7 -90.6 -18.9
H18 259.2 82.6 123.6
H19 94.2 136.9 180.7
H20 27.1 188.2 -51.0
H21 404.0 80.0 -202.2
H22 138.0 269.8 -262.9

**N[C@@H]1C=C(CCO)C1**

atom x y z
N1 -208.9 223.8 -50.0
C2 -145.6 94.6 -65.5
C3 -112.3 23.4 63.6
C4 18.9 12.6 36.2
C5 133.7 -55.5 102.0
C6 163.0 -188.8 33.4
O7 54.7 -279.0 45.1
C8 8.3 84.5 -97.1
H9 -217.4 271.0 -139.1
H10 -153.4 282.9 10.7
H11 -205.6 35.3 -134.4
H12 -173.7 -7.1 147.4
H13 111.1 -74.1 207.1
H14 222.9 7.4 96.5
H15 248.2 -237.1 80.6
H16 187.9 -171.5 -71.8
H17 -25.3 -231.0 21.7
H18 57.7 181.6 -100.9
H19 35.6 26.7 -185.7

**C#CCC(=C=O)Cc1ccccc1**

atom x y z
C1 159.4 -278.6 192.4
C2 153.7 -227.2 83.6
C3 142.5 -162.9 -47.6
C4 0.2 -163.9 -98.3
C5 -28.8 -223.0 -212.0
O6 -55.2 -274.6 -313.1
C7 -108.1 -97.0 -16.8
C8 -79.5 49.7 3.8
C9 -30.4 96.0 125.5
C10 -1.1 231.0 143.5
C11 -20.7 320.9 39.5
C12 -69.4 275.3 -82.8
C13 -98.2 140.6 -100.4
H14 165.9 -324.8 287.7
H15 208.8 -212.7 -118.3
H16 176.7 -59.5 -38.9
H17 -114.5 -146.7 80.2
H18 -204.5 -109.7 -66.2
H19 -14.6 26.0 206.5
H20 36.9 265.5 238.6
H21 1.6 425.7 53.3
H22 -85.0 344.8 -164.2
H23 -135.3 105.2 -195.8

**Cc1ccc([C@@H]2CC[C@@H]2C(F)(F)F)cc1**

atom x y z
C1 116.6 -277.2 -317.5
C2 58.4 -186.0 -213.2
C3 47.5 -49.0 -236.4
C4 -6.2 36.0 -140.4
C5 -51.0 -13.5 -18.3
C6 -112.0 75.5 86.3
C7 -117.6 228.8 68.8
C8 -95.4 243.2 220.9
C9 -44.4 97.4 225.4
C10 105.5 88.8 228.8
F11 152.8 138.1 344.4
F12 164.3 158.1 130.3
F13 149.0 -37.3 219.9
C14 -41.0 -150.7 4.8
C15 13.2 -235.5 -91.0
H16 216.1 -244.3 -347.1
H17 54.5 -278.5 -407.1
H18 124.3 -379.2 -280.4
H19 81.6 -8.1 -330.6
H20 -13.1 141.9 -161.5
H21 -212.9 39.6 107.8
H22 -32.0 266.4 13.5
H23 -209.0 270.1 26.8
H24 -188.7 253.3 275.9
H25 -25.9 319.9 254.2
H26 -80.5 34.9 306.8
H27 -75.0 -191.6 99.1
H28 20.7 -341.4 -70.3